Distorted molecules: calculated positions (Å) and forces (eV/Å, ±0.009); atoms in the order of the SMILES, hydrogens last

**C=C[C@H](Br)OC(=O)CCl**

Energy above the relaxed shape: 2.580 eV

| atom | x (Å) | y (Å) | z (Å) | Fx (eV/Å) | Fy (eV/Å) | Fz (eV/Å) |
| --- | --- | --- | --- | --- | --- | --- |
| C1 | 2.113 | -1.218 | -0.180 | 3.484 | -1.189 | -6.292 |
| C2 | 1.552 | -0.694 | -1.310 | 0.172 | -2.998 | 1.729 |
| C3 | 0.226 | -0.138 | -1.315 | -2.041 | 3.219 | 2.452 |
| Br4 | 0.452 | 1.584 | -2.124 | -0.084 | 0.993 | -1.521 |
| O5 | -0.156 | 0.420 | 0.090 | 0.930 | -2.419 | -1.325 |
| C6 | -1.491 | 0.563 | 0.359 | 7.872 | 0.023 | 4.038 |
| O7 | -2.272 | 0.507 | -0.428 | -7.540 | -0.684 | -6.620 |
| C8 | -1.630 | 0.910 | 1.770 | -4.482 | -7.972 | -0.997 |
| Cl9 | -0.955 | -0.427 | 2.736 | -0.388 | 0.432 | 0.257 |
| H10 | 1.782 | -1.051 | 0.711 | -2.299 | 1.179 | 5.080 |
| H11 | 3.084 | -1.819 | -0.204 | -1.472 | 0.995 | -0.334 |
| H12 | 1.774 | -1.007 | -2.316 | 0.912 | 0.065 | -0.079 |
| H13 | -0.623 | -0.651 | -1.816 | 0.700 | 0.223 | 0.656 |
| H14 | -1.165 | 1.688 | 1.883 | 5.103 | 8.223 | 1.985 |
| H15 | -2.677 | 1.052 | 1.867 | -0.866 | -0.090 | 0.969 |

**Nc1ccc(C[SiH2]CF)cc1**

Energy above the relaxed shape: 11.631 eV

| atom | x (Å) | y (Å) | z (Å) | Fx (eV/Å) | Fy (eV/Å) | Fz (eV/Å) |
| --- | --- | --- | --- | --- | --- | --- |
| N1 | -0.242 | -1.963 | 3.204 | -2.484 | -2.515 | 0.426 |
| C2 | -0.253 | -0.931 | 2.272 | -6.724 | -2.316 | -3.645 |
| C3 | -1.357 | -1.251 | 1.287 | 8.922 | 16.160 | -0.334 |
| C4 | -1.213 | -0.144 | 0.015 | -0.919 | -5.393 | 4.406 |
| C5 | -0.158 | 0.714 | 0.231 | -10.182 | 1.312 | -15.083 |
| C6 | -0.218 | 1.846 | -1.105 | -3.275 | 0.573 | 3.208 |
| Si7 | 0.900 | 1.092 | -2.261 | 3.617 | 6.094 | -0.459 |
| C8 | 0.543 | -0.517 | -2.666 | 1.916 | -0.168 | -9.870 |
| F9 | -0.679 | -0.619 | -3.265 | -1.739 | 0.227 | -0.934 |
| C10 | 0.598 | 0.830 | 1.179 | 9.073 | 13.758 | -8.365 |
| C11 | 0.483 | 0.293 | 2.169 | -0.987 | -15.645 | 22.962 |
| H12 | -0.121 | -1.657 | 4.118 | 0.708 | 0.573 | 2.069 |
| H13 | -1.238 | -2.599 | 3.284 | 3.753 | 2.644 | -0.756 |
| H14 | -1.659 | -2.061 | 1.070 | -4.560 | -10.843 | -2.133 |
| H15 | -1.913 | -0.421 | -0.841 | 1.369 | 1.300 | 1.040 |
| H16 | -0.056 | 2.949 | -0.617 | -0.362 | -2.690 | -1.641 |
| H17 | -1.392 | 1.724 | -1.626 | 3.307 | 0.660 | 1.798 |
| H18 | 1.023 | 2.101 | -3.433 | -0.219 | -1.104 | 0.329 |
| H19 | 2.298 | 1.161 | -1.703 | -0.332 | -0.350 | 0.004 |
| H20 | 0.516 | -1.193 | -2.037 | 0.529 | -6.278 | 6.582 |
| H21 | 1.406 | -1.011 | -3.615 | -2.143 | 1.687 | 2.860 |
| H22 | 1.226 | 1.697 | 1.244 | 0.721 | 0.543 | -0.748 |
| H23 | 1.069 | 0.192 | 3.159 | 0.008 | 1.772 | -1.715 |

**C=CO[C@H](/C=C\Br)OC(F)(F)F**

Energy above the relaxed shape: 3.496 eV

| atom | x (Å) | y (Å) | z (Å) | Fx (eV/Å) | Fy (eV/Å) | Fz (eV/Å) |
| --- | --- | --- | --- | --- | --- | --- |
| C1 | 0.975 | -2.360 | -0.111 | -1.830 | -0.797 | -1.170 |
| C2 | 0.218 | -2.045 | 0.991 | 1.412 | -0.331 | 0.577 |
| O3 | -0.191 | -0.714 | 1.375 | -0.357 | -6.507 | 1.308 |
| C4 | -0.135 | 0.155 | 0.418 | -1.139 | 3.308 | -0.905 |
| C5 | -0.528 | 1.361 | 1.242 | 4.089 | 4.063 | -2.326 |
| C6 | 0.274 | 2.514 | 1.289 | 2.315 | -14.178 | -7.354 |
| Br7 | 2.091 | 2.613 | 0.359 | -2.068 | -0.084 | 1.023 |
| O8 | -1.100 | -0.100 | -0.640 | -2.076 | -0.633 | 1.628 |
| C9 | -0.887 | 0.407 | -1.842 | -0.719 | 2.690 | 2.617 |
| F10 | -1.813 | 0.249 | -2.666 | -4.124 | -2.355 | -2.108 |
| F11 | -0.704 | 1.697 | -1.891 | 0.062 | 3.953 | 1.636 |
| F12 | 0.171 | -0.010 | -2.294 | 6.388 | -3.886 | -3.124 |
| H13 | 0.914 | -1.808 | -1.134 | 0.577 | -0.697 | 2.332 |
| H14 | 1.259 | -3.463 | -0.218 | -0.389 | 1.811 | 0.344 |
| H15 | 0.067 | -2.820 | 1.822 | 0.184 | 1.692 | -1.217 |
| H16 | 0.795 | 0.141 | -0.068 | 1.497 | 0.649 | -0.480 |
| H17 | -1.458 | 1.338 | 1.721 | -1.105 | -0.049 | 0.625 |
| H18 | 0.077 | 3.252 | 1.717 | -2.716 | 11.350 | 6.593 |